**Bond lengths and angles (calculated, isolated molecules, atoms numbered as in the SMILES, hydrogens last)**

C[Si](C)(C)[C@H]1CCS[C@H](/C=C\c2cccc3nn[nH]c23)O1:

| bond | length (Å) |
| --- | --- |
| C1-Si2 | 1.863 |
| Si2-C3 | 1.868 |
| Si2-C4 | 1.865 |
| Si2-C5 | 1.901 |
| C5-C6 | 1.525 |
| C6-C7 | 1.522 |
| C7-S8 | 1.809 |
| S8-C9 | 1.813 |
| C9-C10 | 1.500 |
| C10=C11 | 1.342 |
| C11-C12 | 1.469 |
| C12:C13 | 1.390 |
| C13:C14 | 1.409 |
| C14:C15 | 1.379 |
| C15:C16 | 1.399 |
| C16:N17 | 1.376 |
| N17:N18 | 1.293 |
| N18:N19 | 1.349 |
| N19:C20 | 1.357 |
| C9-O21 | 1.427 |
| O21-C5 | 1.443 |
| C20:C12 | 1.410 |
| C20:C16 | 1.400 |
| C1-H22 | 1.091 |
| C1-H23 | 1.091 |
| C1-H24 | 1.091 |
| C3-H25 | 1.091 |
| C3-H26 | 1.091 |
| C3-H27 | 1.091 |
| C4-H28 | 1.091 |
| C4-H29 | 1.092 |
| C4-H30 | 1.091 |
| C5-H31 | 1.100 |
| C6-H32 | 1.093 |
| C6-H33 | 1.092 |
| C7-H34 | 1.089 |
| C7-H35 | 1.091 |
| C9-H36 | 1.090 |
| C10-H37 | 1.082 |
| C11-H38 | 1.084 |
| C13-H39 | 1.082 |
| C14-H40 | 1.080 |
| C15-H41 | 1.080 |
| N19-H42 | 1.016 |

| angle | value (degrees) |
| --- | --- |
| C1-Si2-C3 | 111.0 |
| C1-Si2-C4 | 110.8 |
| C1-Si2-C5 | 108.7 |
| C3-Si2-C4 | 110.2 |
| C3-Si2-C5 | 107.2 |
| C4-Si2-C5 | 108.8 |
| Si2-C5-C6 | 113.5 |
| Si2-C5-O21 | 106.0 |
| C6-C5-O21 | 111.2 |
| C5-C6-C7 | 112.8 |
| C6-C7-S8 | 111.1 |
| C7-S8-C9 | 97.2 |
| S8-C9-C10 | 111.2 |
| S8-C9-O21 | 112.0 |

C[Si](C)(C)[C@H]1CCS[C@@H](/C=C/c2cccc3nn[nH]c23)O1:

| bond | length (Å) |
| --- | --- |
| C1-Si2 | 1.864 |
| Si2-C3 | 1.864 |
| Si2-C4 | 1.869 |
| Si2-C5 | 1.897 |
| C5-C6 | 1.526 |
| C6-C7 | 1.522 |
| C7-S8 | 1.810 |
| S8-C9 | 1.826 |
| C9-C10 | 1.491 |
| C10=C11 | 1.337 |
| C11-C12 | 1.461 |
| C12:C13 | 1.388 |
| C13:C14 | 1.410 |
| C14:C15 | 1.379 |
| C15:C16 | 1.401 |
| C16:N17 | 1.377 |
| N17:N18 | 1.289 |
| N18:N19 | 1.354 |
| N19:C20 | 1.359 |
| C9-O21 | 1.398 |
| O21-C5 | 1.438 |
| C20:C12 | 1.409 |
| C20:C16 | 1.397 |
| C1-H22 | 1.090 |
| C1-H23 | 1.091 |
| C1-H24 | 1.091 |
| C3-H25 | 1.091 |
| C3-H26 | 1.090 |
| C3-H27 | 1.091 |
| C4-H28 | 1.091 |
| C4-H29 | 1.091 |
| C4-H30 | 1.091 |
| C5-H31 | 1.103 |
| C6-H32 | 1.092 |
| C6-H33 | 1.094 |
| C7-H34 | 1.092 |
| C7-H35 | 1.089 |
| C9-H36 | 1.099 |
| C10-H37 | 1.084 |
| C11-H38 | 1.083 |
| C13-H39 | 1.082 |
| C14-H40 | 1.080 |
| C15-H41 | 1.079 |
| N19-H42 | 1.004 |

| angle | value (degrees) |
| --- | --- |
| C1-Si2-C3 | 110.7 |
| C1-Si2-C4 | 110.7 |
| C1-Si2-C5 | 107.9 |
| C3-Si2-C4 | 110.8 |
| C3-Si2-C5 | 108.6 |
| C4-Si2-C5 | 108.1 |
| Si2-C5-C6 | 114.4 |
| Si2-C5-O21 | 105.6 |
| C6-C5-O21 | 111.8 |
| C5-C6-C7 | 112.6 |
| C6-C7-S8 | 110.9 |
| C7-S8-C9 | 95.4 |
| S8-C9-C10 | 107.7 |
| S8-C9-O21 | 112.5 |

C[Si](C)(C)[C@H]1CCS[C@@H](/C=C\c2cccc3nn[nH]c23)O1:

| bond | length (Å) |
| --- | --- |
| C1-Si2 | 1.865 |
| Si2-C3 | 1.867 |
| Si2-C4 | 1.863 |
| Si2-C5 | 1.903 |
| C5-C6 | 1.525 |
| C6-C7 | 1.520 |
| C7-S8 | 1.808 |
| S8-C9 | 1.813 |
| C9-C10 | 1.494 |
| C10=C11 | 1.339 |
| C11-C12 | 1.470 |
| C12:C13 | 1.387 |
| C13:C14 | 1.411 |
| C14:C15 | 1.379 |
| C15:C16 | 1.400 |
| C16:N17 | 1.376 |
| N17:N18 | 1.293 |
| N18:N19 | 1.351 |
| N19:C20 | 1.356 |
| C9-O21 | 1.422 |
| O21-C5 | 1.447 |
| C20:C12 | 1.407 |
| C20:C16 | 1.398 |
| C1-H22 | 1.091 |
| C1-H23 | 1.090 |
| C1-H24 | 1.091 |
| C3-H25 | 1.091 |
| C3-H26 | 1.091 |
| C3-H27 | 1.091 |
| C4-H28 | 1.091 |
| C4-H29 | 1.091 |
| C4-H30 | 1.092 |
| C5-H31 | 1.103 |
| C6-H32 | 1.094 |
| C6-H33 | 1.091 |
| C7-H34 | 1.089 |
| C7-H35 | 1.092 |
| C9-H36 | 1.095 |
| C10-H37 | 1.083 |
| C11-H38 | 1.084 |
| C13-H39 | 1.082 |
| C14-H40 | 1.080 |
| C15-H41 | 1.080 |
| N19-H42 | 1.014 |

| angle | value (degrees) |
| --- | --- |
| C1-Si2-C3 | 110.9 |
| C1-Si2-C4 | 110.2 |
| C1-Si2-C5 | 108.3 |
| C3-Si2-C4 | 110.6 |
| C3-Si2-C5 | 107.5 |
| C4-Si2-C5 | 109.1 |
| Si2-C5-C6 | 112.9 |
| Si2-C5-O21 | 106.2 |
| C6-C5-O21 | 112.2 |
| C5-C6-C7 | 112.9 |
| C6-C7-S8 | 110.6 |
| C7-S8-C9 | 95.9 |
| S8-C9-C10 | 107.3 |
| S8-C9-O21 | 112.8 |

C[Si](C)(C)[C@H]1CCSC1:

| bond | length (Å) |
| --- | --- |
| C1-Si2 | 1.869 |
| Si2-C3 | 1.869 |
| Si2-C4 | 1.868 |
| Si2-C5 | 1.884 |
| C5-C6 | 1.530 |
| C6-C7 | 1.525 |
| C7-S8 | 1.822 |
| S8-C9 | 1.831 |
| C9-C5 | 1.528 |
| C1-H10 | 1.091 |
| C1-H11 | 1.091 |
| C1-H12 | 1.091 |
| C3-H13 | 1.091 |
| C3-H14 | 1.091 |
| C3-H15 | 1.091 |
| C4-H16 | 1.091 |
| C4-H17 | 1.091 |
| C4-H18 | 1.091 |
| C5-H19 | 1.097 |
| C6-H20 | 1.091 |
| C6-H21 | 1.093 |
| C7-H22 | 1.089 |
| C7-H23 | 1.088 |
| C9-H24 | 1.088 |
| C9-H25 | 1.090 |

| angle | value (degrees) |
| --- | --- |
| C1-Si2-C3 | 109.6 |
| C1-Si2-C4 | 109.8 |
| C1-Si2-C5 | 110.0 |
| C3-Si2-C4 | 109.9 |
| C3-Si2-C5 | 108.7 |
| C4-Si2-C5 | 108.9 |
| Si2-C5-C6 | 114.8 |
| Si2-C5-C9 | 113.6 |
| C6-C5-C9 | 105.2 |
| C5-C6-C7 | 106.6 |
| C6-C7-S8 | 105.9 |
| C7-S8-C9 | 93.9 |
| S8-C9-C5 | 106.7 |

C[Si](C)(C)[C@H]1CCS[C@H]2NCC[C@H]12:

| bond | length (Å) |
| --- | --- |
| C1-Si2 | 1.870 |
| Si2-C3 | 1.871 |
| Si2-C4 | 1.872 |
| Si2-C5 | 1.894 |
| C5-C6 | 1.541 |
| C6-C7 | 1.526 |
| C7-S8 | 1.811 |
| S8-C9 | 1.805 |
| C9-N10 | 1.446 |
| N10-C11 | 1.479 |
| C11-C12 | 1.541 |
| C12-C13 | 1.531 |
| C13-C5 | 1.528 |
| C13-C9 | 1.521 |
| C1-H14 | 1.091 |
| C1-H15 | 1.091 |
| C1-H16 | 1.091 |
| C3-H17 | 1.092 |
| C3-H18 | 1.092 |
| C3-H19 | 1.089 |
| C4-H20 | 1.091 |
| C4-H21 | 1.091 |
| C4-H22 | 1.090 |
| C5-H23 | 1.100 |
| C6-H24 | 1.093 |
| C6-H25 | 1.094 |
| C7-H26 | 1.089 |
| C7-H27 | 1.092 |
| C9-H28 | 1.102 |
| N10-H29 | 1.009 |
| C11-H30 | 1.090 |
| C11-H31 | 1.092 |
| C12-H32 | 1.092 |
| C12-H33 | 1.089 |
| C13-H34 | 1.095 |

| angle | value (degrees) |
| --- | --- |
| C1-Si2-C3 | 110.0 |
| C1-Si2-C4 | 109.2 |
| C1-Si2-C5 | 109.3 |
| C3-Si2-C4 | 107.8 |
| C3-Si2-C5 | 111.0 |
| C4-Si2-C5 | 109.5 |
| Si2-C5-C6 | 110.7 |
| Si2-C5-C13 | 113.1 |
| C6-C5-C13 | 110.0 |
| C5-C6-C7 | 114.4 |
| C6-C7-S8 | 113.1 |
| C7-S8-C9 | 94.0 |
| S8-C9-N10 | 112.3 |
| S8-C9-C13 | 112.2 |

C[Si](C)(C)[C@H]1CCSC[C@H]1S[C@@H]1CCOC1:

| bond | length (Å) |
| --- | --- |
| C1-Si2 | 1.872 |
| Si2-C3 | 1.875 |
| Si2-C4 | 1.872 |
| Si2-C5 | 1.914 |
| C5-C6 | 1.540 |
| C6-C7 | 1.521 |
| C7-S8 | 1.806 |
| S8-C9 | 1.805 |
| C9-C10 | 1.525 |
| C10-S11 | 1.823 |
| S11-C12 | 1.801 |
| C12-C13 | 1.541 |
| C13-C14 | 1.539 |
| C14-O15 | 1.423 |
| O15-C16 | 1.414 |
| C10-C5 | 1.536 |
| C16-C12 | 1.527 |
| C1-H17 | 1.090 |
| C1-H18 | 1.092 |
| C1-H19 | 1.091 |
| C3-H20 | 1.092 |
| C3-H21 | 1.091 |
| C3-H22 | 1.091 |
| C4-H23 | 1.092 |
| C4-H24 | 1.089 |
| C4-H25 | 1.092 |
| C5-H26 | 1.098 |
| C6-H27 | 1.091 |
| C6-H28 | 1.094 |
| C7-H29 | 1.092 |
| C7-H30 | 1.089 |
| C9-H31 | 1.090 |
| C9-H32 | 1.089 |
| C10-H33 | 1.094 |
| C12-H34 | 1.089 |
| C13-H35 | 1.089 |
| C13-H36 | 1.087 |
| C14-H37 | 1.094 |
| C14-H38 | 1.086 |
| C16-H39 | 1.087 |
| C16-H40 | 1.097 |

| angle | value (degrees) |
| --- | --- |
| C1-Si2-C3 | 107.9 |
| C1-Si2-C4 | 108.4 |
| C1-Si2-C5 | 115.9 |
| C3-Si2-C4 | 106.7 |
| C3-Si2-C5 | 107.5 |
| C4-Si2-C5 | 110.0 |
| Si2-C5-C6 | 113.7 |
| Si2-C5-C10 | 117.9 |
| C6-C5-C10 | 109.6 |
| C5-C6-C7 | 113.1 |
| C6-C7-S8 | 111.8 |
| C7-S8-C9 | 98.1 |
| S8-C9-C10 | 112.6 |
| C9-C10-S11 | 105.6 |